**Deprotonation enthalpies (computed, gas phase, 298.15 K, ±2 kJ/mol)**

**CC(=O)CCC(O)O**

{"ion_formed": "CC(=O)[CH-]CC(O)O", "atom": "C", "deprotonation_enthalpy_kj_per_mol": 1460.5}
{"ion_formed": "[CH2-]C(=O)CCC(O)O", "atom": "C", "deprotonation_enthalpy_kj_per_mol": 1473.9}
{"ion_formed": "CC(=O)CCC([O-])O", "atom": "O", "deprotonation_enthalpy_kj_per_mol": 1498.2}

**CC(=O)NC(O)CC=O**

{"ion_formed": "CC(=O)NC(O)[CH-]C=O", "atom": "C", "deprotonation_enthalpy_kj_per_mol": 1442.1}
{"ion_formed": "CC(=O)[N-]C(O)CC=O", "atom": "N", "deprotonation_enthalpy_kj_per_mol": 1451.2}
{"ion_formed": "CC(=O)NC([O-])CC=O", "atom": "O", "deprotonation_enthalpy_kj_per_mol": 1480.5}
{"ion_formed": "[CH2-]C(=O)NC(O)CC=O", "atom": "C", "deprotonation_enthalpy_kj_per_mol": 1522.5}

**CC(=O)NC(O)Cc1ccc(F)cc1**

{"ion_formed": "CC(=O)[N-]C(O)Cc1ccc(F)cc1", "atom": "N", "deprotonation_enthalpy_kj_per_mol": 1452.1}
{"ion_formed": "CC(=O)NC([O-])Cc1ccc(F)cc1", "atom": "O", "deprotonation_enthalpy_kj_per_mol": 1485.9}
{"ion_formed": "[CH2-]C(=O)NC(O)Cc1ccc(F)cc1", "atom": "C", "deprotonation_enthalpy_kj_per_mol": 1527.4}

**CC(=O)NCC(O)CCl**

{"ion_formed": "CC(=O)[N-]CC(O)CCl", "atom": "N", "deprotonation_enthalpy_kj_per_mol": 1450.7}
{"ion_formed": "CC(=O)NCC([O-])CCl", "atom": "O", "deprotonation_enthalpy_kj_per_mol": 1478.7}
{"ion_formed": "[CH2-]C(=O)NCC(O)CCl", "atom": "C", "deprotonation_enthalpy_kj_per_mol": 1511.0}

**CC(=O)NCC(O)[Si](C)(C)C**

{"ion_formed": "CC(=O)[N-]CC(O)[Si](C)(C)C", "atom": "N", "deprotonation_enthalpy_kj_per_mol": 1453.8}
{"ion_formed": "CC(=O)NCC([O-])[Si](C)(C)C", "atom": "O", "deprotonation_enthalpy_kj_per_mol": 1498.4}
{"ion_formed": "[CH2-]C(=O)NCC(O)[Si](C)(C)C", "atom": "C", "deprotonation_enthalpy_kj_per_mol": 1519.2}

**CC(=O)NCCO**

{"ion_formed": "CC(=O)[N-]CCO", "atom": "N", "deprotonation_enthalpy_kj_per_mol": 1469.4}
{"ion_formed": "CC(=O)NCC[O-]", "atom": "O", "deprotonation_enthalpy_kj_per_mol": 1516.2}
{"ion_formed": "[CH2-]C(=O)NCCO", "atom": "C", "deprotonation_enthalpy_kj_per_mol": 1559.5}

**CC(=O)OC(C)O**

{"ion_formed": "[CH2-]C(=O)OC(C)O", "atom": "C", "deprotonation_enthalpy_kj_per_mol": 1521.6}

**CC(=O)OC(O)CCC(=O)O**

{"ion_formed": "CC(=O)OC(O)CCC(=O)[O-]", "atom": "O", "deprotonation_enthalpy_kj_per_mol": 1383.0}
{"ion_formed": "[CH2-]C(=O)OC(O)CCC(=O)O", "atom": "C", "deprotonation_enthalpy_kj_per_mol": 1502.2}
{"ion_formed": "CC(=O)OC(O)C[CH-]C(=O)O", "atom": "C", "deprotonation_enthalpy_kj_per_mol": 1509.0}